# Bond lengths and angles of CCO[C@@H]1CSCC[C@@H]2CCCC[C@H]2C1, computed (gas phase, atoms numbered as in the SMILES, hydrogens last)

bond: length (Å)
- C1-C2: 1.509
- C2-O3: 1.413
- O3-C4: 1.422
- C4-C5: 1.530
- C5-S6: 1.810
- S6-C7: 1.809
- C7-C8: 1.526
- C8-C9: 1.538
- C9-C10: 1.531
- C10-C11: 1.523
- C11-C12: 1.523
- C12-C13: 1.524
- C13-C14: 1.530
- C14-C15: 1.530
- C15-C4: 1.519
- C14-C9: 1.537
- C1-H16: 1.088
- C1-H17: 1.089
- C1-H18: 1.088
- C2-H19: 1.096
- C2-H20: 1.097
- C4-H21: 1.099
- C5-H22: 1.089
- C5-H23: 1.089
- C7-H24: 1.091
- C7-H25: 1.092
- C8-H26: 1.092
- C8-H27: 1.094
- C9-H28: 1.095
- C10-H29: 1.093
- C10-H30: 1.096
- C11-H31: 1.094
- C11-H32: 1.091
- C12-H33: 1.091
- C12-H34: 1.094
- C13-H35: 1.093
- C13-H36: 1.095
- C14-H37: 1.099
- C15-H38: 1.091
- C15-H39: 1.092

angle: value (degrees)
- C1-C2-O3: 107.9
- C2-O3-C4: 114.1
- O3-C4-C5: 109.7
- O3-C4-C15: 105.2
- C5-C4-C15: 115.4
- C4-C5-S6: 115.2
- C5-S6-C7: 102.1
- S6-C7-C8: 118.2
- C7-C8-C9: 115.1
- C8-C9-C10: 110.6
- C8-C9-C14: 113.9
- C10-C9-C14: 109.0
- C9-C10-C11: 112.2
- C10-C11-C12: 111.2